# Bond dissociation enthalpy by substituent, computed (isolated molecules, 298.15 K, ±2 kJ/mol)

substituent	molecule	product	bond dissociation enthalpy (kJ/mol)
carbamoyl	C#Cc1c[nH]c2cc(C(N)=O)ccc12	C#Cc1c[nH]c2cc(C(N)=O)[c]cc12 + [H]	465
dimethylamino	C#Cc1c[nH]c2cc(N(C)C)ccc12	C#Cc1c[nH]c2cc(N(C)C)[c]cc12 + [H]	465
tert-butyl	C#Cc1c[nH]c2cc(C(C)(C)C)ccc12	C#Cc1c[nH]c2cc(C(C)(C)C)[c]cc12 + [H]	467
cyclopropyl	C#Cc1c[nH]c2cc(C3CC3)ccc12	C#Cc1c[nH]c2cc(C3CC3)[c]cc12 + [H]	470
acetyl	C#Cc1c[nH]c2cc(C(C)=O)ccc12	C#Cc1c[nH]c2cc(C(C)=O)[c]cc12 + [H]	470
isopropyl	C#Cc1c[nH]c2cc(C(C)C)ccc12	C#Cc1c[nH]c2cc(C(C)C)[c]cc12 + [H]	470
methylthio	C#Cc1c[nH]c2cc(SC)ccc12	C#Cc1c[nH]c2cc(SC)[c]cc12 + [H]	470
vinyl	C#Cc1c[nH]c2cc(C=C)ccc12	C#Cc1c[nH]c2cc(C=C)[c]cc12 + [H]	471
ethyl	C#Cc1c[nH]c2cc(CC)ccc12	C#Cc1c[nH]c2cc(CC)[c]cc12 + [H]	472
phenyl	C#Cc1c[nH]c2cc(-c3ccccc3)ccc12	C#Cc1c[nH]c2cc(-c3ccccc3)[c]cc12 + [H]	472
aminomethyl	C#Cc1c[nH]c2cc(CN)ccc12	C#Cc1c[nH]c2cc(CN)[c]cc12 + [H]	472
methyl	C#Cc1c[nH]c2cc(C)ccc12	C#Cc1c[nH]c2cc(C)[c]cc12 + [H]	472
H	C#Cc1c[nH]c2ccccc12	C#Cc1c[nH]c2cc[c]cc12 + [H]	473
benzyl	C#Cc1c[nH]c2cc(Cc3ccccc3)ccc12	C#Cc1c[nH]c2cc(Cc3ccccc3)[c]cc12 + [H]	473
methoxy	C#Cc1c[nH]c2cc(OC)ccc12	C#Cc1c[nH]c2cc(OC)[c]cc12 + [H]	474
mercapto	C#Cc1c[nH]c2cc(S)ccc12	C#Cc1c[nH]c2cc(S)[c]cc12 + [H]	474
acetamido	C#Cc1c[nH]c2cc(NC(C)=O)ccc12	C#Cc1c[nH]c2cc(NC(C)=O)[c]cc12 + [H]	474
hydroxymethyl	C#Cc1c[nH]c2cc(CO)ccc12	C#Cc1c[nH]c2cc(CO)[c]cc12 + [H]	474
amino	C#Cc1c[nH]c2cc(N)ccc12	C#Cc1c[nH]c2cc(N)[c]cc12 + [H]	475
hydroxy	C#Cc1c[nH]c2cc(O)ccc12	C#Cc1c[nH]c2cc(O)[c]cc12 + [H]	475
formyl	C#Cc1c[nH]c2cc(C=O)ccc12	C#Cc1c[nH]c2cc(C=O)[c]cc12 + [H]	476
methoxycarbonyl	C#Cc1c[nH]c2cc(C(=O)OC)ccc12	C#Cc1c[nH]c2cc(C(=O)OC)[c]cc12 + [H]	477
carboxy	C#Cc1c[nH]c2cc(C(=O)O)ccc12	C#Cc1c[nH]c2cc(C(=O)O)[c]cc12 + [H]	478
ethynyl	C#Cc1ccc2c(C#C)c[nH]c2c1	C#Cc1[c]cc2c(C#C)c[nH]c2c1 + [H]	478
bromo	C#Cc1c[nH]c2cc(Br)ccc12	C#Cc1c[nH]c2cc(Br)[c]cc12 + [H]	479
trifluoromethyl	C#Cc1c[nH]c2cc(C(F)(F)F)ccc12	C#Cc1c[nH]c2cc(C(F)(F)F)[c]cc12 + [H]	479
methylsulfonyl	C#Cc1c[nH]c2cc(S(C)(=O)=O)ccc12	C#Cc1c[nH]c2cc(S(C)(=O)=O)[c]cc12 + [H]	480
acetoxy	C#Cc1c[nH]c2cc(OC(C)=O)ccc12	C#Cc1c[nH]c2cc(OC(C)=O)[c]cc12 + [H]	480
chloro	C#Cc1c[nH]c2cc(Cl)ccc12	C#Cc1c[nH]c2cc(Cl)[c]cc12 + [H]	480
cyano	C#Cc1c[nH]c2cc(C#N)ccc12	C#Cc1c[nH]c2cc(C#N)[c]cc12 + [H]	481
fluoro	C#Cc1c[nH]c2cc(F)ccc12	C#Cc1c[nH]c2cc(F)[c]cc12 + [H]	483
nitro	C#Cc1c[nH]c2cc([N+](=O)[O-])ccc12	C#Cc1c[nH]c2cc([N+](=O)[O-])[c]cc12 + [H]	484

substituent	molecule	product	bond dissociation enthalpy (kJ/mol)
formyl	Nc1cc2cccc(C=O)c2[nH]1	Nc1cc2[c]ccc(C=O)c2[nH]1 + [H]	472
acetyl	CC(=O)c1cccc2cc(N)[nH]c12	CC(=O)c1cc[c]c2cc(N)[nH]c12 + [H]	472
methoxycarbonyl	COC(=O)c1cccc2cc(N)[nH]c12	COC(=O)c1cc[c]c2cc(N)[nH]c12 + [H]	472
carboxy	Nc1cc2cccc(C(=O)O)c2[nH]1	Nc1cc2[c]ccc(C(=O)O)c2[nH]1 + [H]	472
H	Nc1cc2ccccc2[nH]1	Nc1cc2[c]cccc2[nH]1 + [H]	472
carbamoyl	NC(=O)c1cccc2cc(N)[nH]c12	NC(=O)c1cc[c]c2cc(N)[nH]c12 + [H]	473
aminomethyl	NCc1cccc2cc(N)[nH]c12	NCc1cc[c]c2cc(N)[nH]c12 + [H]	473
hydroxymethyl	Nc1cc2cccc(CO)c2[nH]1	Nc1cc2[c]ccc(CO)c2[nH]1 + [H]	473
mercapto	Nc1cc2cccc(S)c2[nH]1	Nc1cc2[c]ccc(S)c2[nH]1 + [H]	473
cyclopropyl	Nc1cc2cccc(C3CC3)c2[nH]1	Nc1cc2[c]ccc(C3CC3)c2[nH]1 + [H]	473
methylthio	CSc1cccc2cc(N)[nH]c12	CSc1cc[c]c2cc(N)[nH]c12 + [H]	473
methylsulfonyl	CS(=O)(=O)c1cccc2cc(N)[nH]c12	CS(=O)(=O)c1cc[c]c2cc(N)[nH]c12 + [H]	473
amino	Nc1cc2cccc(N)c2[nH]1	Nc1cc2[c]ccc(N)c2[nH]1 + [H]	473
benzyl	Nc1cc2cccc(Cc3ccccc3)c2[nH]1	Nc1cc2[c]ccc(Cc3ccccc3)c2[nH]1 + [H]	473
ethyl	CCc1cccc2cc(N)[nH]c12	CCc1cc[c]c2cc(N)[nH]c12 + [H]	473
isopropyl	CC(C)c1cccc2cc(N)[nH]c12	CC(C)c1cc[c]c2cc(N)[nH]c12 + [H]	473
methyl	Cc1cccc2cc(N)[nH]c12	Cc1cc[c]c2cc(N)[nH]c12 + [H]	473
ethynyl	C#Cc1cccc2cc(N)[nH]c12	C#Cc1cc[c]c2cc(N)[nH]c12 + [H]	473
vinyl	C=Cc1cccc2cc(N)[nH]c12	C=Cc1cc[c]c2cc(N)[nH]c12 + [H]	474
phenyl	Nc1cc2cccc(-c3ccccc3)c2[nH]1	Nc1cc2[c]ccc(-c3ccccc3)c2[nH]1 + [H]	474
tert-butyl	CC(C)(C)c1cccc2cc(N)[nH]c12	CC(C)(C)c1cc[c]c2cc(N)[nH]c12 + [H]	474
cyano	N#Cc1cccc2cc(N)[nH]c12	N#Cc1cc[c]c2cc(N)[nH]c12 + [H]	474
trifluoromethyl	Nc1cc2cccc(C(F)(F)F)c2[nH]1	Nc1cc2[c]ccc(C(F)(F)F)c2[nH]1 + [H]	474
nitro	Nc1cc2cccc([N+](=O)[O-])c2[nH]1	Nc1cc2[c]ccc([N+](=O)[O-])c2[nH]1 + [H]	475
dimethylamino	CN(C)c1cccc2cc(N)[nH]c12	CN(C)c1cc[c]c2cc(N)[nH]c12 + [H]	475
bromo	Nc1cc2cccc(Br)c2[nH]1	Nc1cc2[c]ccc(Br)c2[nH]1 + [H]	475
chloro	Nc1cc2cccc(Cl)c2[nH]1	Nc1cc2[c]ccc(Cl)c2[nH]1 + [H]	475
acetamido	CC(=O)Nc1cccc2cc(N)[nH]c12	CC(=O)Nc1cc[c]c2cc(N)[nH]c12 + [H]	475
acetoxy	CC(=O)Oc1cccc2cc(N)[nH]c12	CC(=O)Oc1cc[c]c2cc(N)[nH]c12 + [H]	476
methoxy	COc1cccc2cc(N)[nH]c12	COc1cc[c]c2cc(N)[nH]c12 + [H]	476
hydroxy	Nc1cc2cccc(O)c2[nH]1	Nc1cc2[c]ccc(O)c2[nH]1 + [H]	477
fluoro	Nc1cc2cccc(F)c2[nH]1	Nc1cc2[c]ccc(F)c2[nH]1 + [H]	477

substituent	molecule	product	bond dissociation enthalpy (kJ/mol)
bromo	CC(CBr)C1CC1	C[C](CBr)C1CC1 + [H]	382
methylsulfonyl	CC(CS(C)(=O)=O)C1CC1	C[C](CS(C)(=O)=O)C1CC1 + [H]	389
tert-butyl	CC(CC(C)(C)C)C1CC1	C[C](CC(C)(C)C)C1CC1 + [H]	390
methylthio	CSCC(C)C1CC1	CSC[C](C)C1CC1 + [H]	392
chloro	CC(CCl)C1CC1	C[C](CCl)C1CC1 + [H]	392
mercapto	CC(CS)C1CC1	C[C](CS)C1CC1 + [H]	393
isopropyl	CC(C)CC(C)C1CC1	C[C](CC(C)C)C1CC1 + [H]	397
benzyl	CC(CCc1ccccc1)C1CC1	C[C](CCc1ccccc1)C1CC1 + [H]	397
dimethylamino	CC(CN(C)C)C1CC1	C[C](CN(C)C)C1CC1 + [H]	398
trifluoromethyl	CC(CC(F)(F)F)C1CC1	C[C](CC(F)(F)F)C1CC1 + [H]	398
nitro	CC(C[N+](=O)[O-])C1CC1	C[C](C[N+](=O)[O-])C1CC1 + [H]	398
carbamoyl	CC(CC(N)=O)C1CC1	C[C](CC(N)=O)C1CC1 + [H]	399
acetyl	CC(=O)CC(C)C1CC1	C[C](CC(C)=O)C1CC1 + [H]	399
ethyl	CCCC(C)C1CC1	CCC[C](C)C1CC1 + [H]	400
hydroxymethyl	CC(CCO)C1CC1	C[C](CCO)C1CC1 + [H]	400
acetoxy	CC(=O)OCC(C)C1CC1	C[C](COC(C)=O)C1CC1 + [H]	400
fluoro	CC(CF)C1CC1	C[C](CF)C1CC1 + [H]	401
aminomethyl	CC(CCN)C1CC1	C[C](CCN)C1CC1 + [H]	401
formyl	CC(CC=O)C1CC1	C[C](CC=O)C1CC1 + [H]	401
H	CC(C)C1CC1 (isopropylcyclopropane)	C[C](C)C1CC1 + [H]	401
methyl	CCC(C)C1CC1	CC[C](C)C1CC1 + [H]	402
phenyl	CC(Cc1ccccc1)C1CC1	C[C](Cc1ccccc1)C1CC1 + [H]	402
vinyl	C=CCC(C)C1CC1	C=CC[C](C)C1CC1 + [H]	402
cyclopropyl	CC(CC1CC1)C1CC1	C[C](CC1CC1)C1CC1 + [H]	402
methoxycarbonyl	COC(=O)CC(C)C1CC1	COC(=O)C[C](C)C1CC1 + [H]	403
amino	CC(CN)C1CC1	C[C](CN)C1CC1 + [H]	403
carboxy	CC(CC(=O)O)C1CC1	C[C](CC(=O)O)C1CC1 + [H]	404
hydroxy	CC(CO)C1CC1	C[C](CO)C1CC1 + [H]	404
methoxy	COCC(C)C1CC1	COC[C](C)C1CC1 + [H]	404
acetamido	CC(=O)NCC(C)C1CC1	C[C](CNC(C)=O)C1CC1 + [H]	405
ethynyl	C#CCC(C)C1CC1	C#CC[C](C)C1CC1 + [H]	406
cyano	CC(CC#N)C1CC1	C[C](CC#N)C1CC1 + [H]	407